# Geometry (computed, gas phase, Å, at the energy minimum)

## N[C@@H]1CCC[C@@H](N)N1, C5H13N3

Rotational constants (GHz): 2.968, 1.822, 1.364

21
N[C@@H]1CCC[C@@H](N)N1
H 1.0834 -0.4215 -2.1912
H 0.7941 1.2360 1.5812
C 1.1859 0.3914 -0.2210
H -1.4633 0.7203 1.8301
H -1.1431 -1.4575 2.4134
H -2.1043 0.6669 -0.4729
N 0.2658 0.9940 0.7507
H 0.0403 0.9738 -1.9130
C 0.4057 0.0408 -1.4749
H -0.3933 -1.8413 -0.8087
H 1.8856 2.1953 -0.7875
H 0.0663 -1.7095 1.3638
H -2.4530 -0.9184 0.2148
C -0.8339 0.1331 1.1605
N -0.3600 -1.0076 1.9560
C -1.6479 -0.2424 -0.0768
C -0.7698 -0.8721 -1.1507
H 1.6506 -0.5229 0.1741
N 2.2720 1.2889 -0.5505
H 2.8759 1.4261 0.2495
H -1.3568 -1.0732 -2.0468

## N[C@@H]1CCC[C@H](N)N1, C5H13N3

Rotational constants (GHz): 3.009, 1.740, 1.188

21
N[C@@H]1CCC[C@H](N)N1
N -0.6630 -0.5498 0.7030
H 1.3160 1.7305 -0.5923
H -0.7613 1.5619 -1.9119
C 0.7569 -0.4567 1.0507
C -0.4057 0.6947 -1.3521
H 0.9563 0.4463 1.6473
N -2.5999 0.4260 -0.1471
H -0.6344 -0.2010 -1.9357
H -1.2178 -0.6392 1.5472
C -1.1628 0.6005 -0.0350
H 1.4403 -1.3159 -0.7691
H 0.9189 -2.4410 1.3696
C 1.0948 0.7876 -1.1015
H 1.6419 0.8039 -2.0440
C 1.5650 -0.3715 -0.2319
N 1.1960 -1.5868 1.8388
H -1.0002 1.5384 0.5209
H 0.7443 -1.5878 2.7442
H -2.7883 -0.3914 -0.7155
H -3.0155 1.2226 -0.6113
H 2.6184 -0.2715 0.0259